Calculated forces (nN, ±0.014) and positions (pm), distorted molecules. Atoms in the order of the SMILES, hydrogens last

**C=C[C@@H](OC/C=C/CC#N)c1ccco1**

Energy above the relaxed shape: 39 zJ

28
forces, positions
C 0.201 -0.102 -0.247 -333.8 187.8 127.3
C -0.091 -1.426 -0.418 -279.8 68.5 150.9
C 3.492 8.522 1.722 -198.8 -15.6 52.0
O -0.291 -1.365 0.603 -193.0 63.5 -69.4
C -0.059 0.046 -0.144 -114.9 3.0 -171.1
C 0.004 0.034 0.008 30.6 37.7 -161.9
C 0.015 -0.004 -0.014 129.2 -49.8 -180.3
C 0.017 -0.011 -0.033 274.4 -10.6 -182.1
C 0.056 -0.075 0.054 357.2 -100.3 -101.0
N -0.042 0.062 -0.050 421.4 -173.2 -38.2
C -1.212 -0.956 -0.541 -58.8 -31.3 109.3
C -0.227 0.147 -0.056 30.0 47.9 174.9
C -0.080 0.011 -0.056 149.1 -29.6 190.4
C 0.056 -0.123 -0.011 123.0 -150.2 134.2
O 0.354 -0.071 0.143 -3.7 -153.7 85.4
H 0.109 0.048 0.100 -393.2 237.0 202.8
H -0.067 -0.022 -0.032 -319.9 237.3 32.5
H -0.070 0.097 0.114 -294.0 19.3 246.3
H -2.198 -4.799 -1.034 -240.0 -106.5 36.2
H 0.034 0.006 -0.050 -128.2 -105.7 -171.3
H 0.033 -0.020 -0.074 -155.6 42.2 -264.4
H -0.011 -0.032 -0.007 53.1 142.2 -142.9
H 0.000 0.010 0.001 106.7 -154.5 -197.4
H 0.002 0.016 0.009 286.6 91.1 -145.2
H -0.014 -0.002 0.026 313.9 -13.6 -283.9
H 0.004 -0.007 0.006 12.1 149.1 206.8
H -0.025 0.005 -0.013 241.5 -0.2 237.0
H 0.014 0.010 -0.005 181.2 -239.7 122.3

**O=NOCc1ccncc1**

Energy above the relaxed shape: 1176 zJ

16
forces, positions
O 3.641 -3.343 -6.019 -39.9 -16.9 -415.0
N -7.473 3.688 5.580 -89.2 30.6 -327.7
O 10.183 -1.193 -1.863 7.4 66.0 -230.2
C -12.411 4.579 8.060 5.0 121.1 -110.7
C 2.191 8.669 -5.999 12.8 29.3 19.0
C -2.752 -3.471 -4.443 70.9 80.7 134.4
C -2.402 -4.538 -1.044 85.5 -3.0 230.6
N -3.623 -9.345 0.303 37.5 -125.8 235.1
C -0.397 7.273 -5.263 -17.8 -194.7 136.4
C -10.621 -17.061 1.931 -17.9 -91.9 0.2
H 4.570 -0.747 1.991 -134.0 155.3 -122.0
H 0.970 -2.178 -4.503 34.3 224.5 -61.2
H 3.649 8.356 0.011 118.2 164.8 138.5
H 4.860 3.142 7.663 133.8 7.4 313.6
H 3.474 3.946 1.087 -83.7 -296.0 131.8
H 6.143 2.222 2.509 -118.9 -132.6 -76.8